Bonds broken and formed (computed, isolated molecules, 298.15 K, bond dissociation enthalpies in kJ/mol, ±2 kJ/mol):

CC(C)(C)c1ncsn1 + OO → CC(C)(C)O + Oc1ncsn1; broken C-C in CC(C)(C)c1ncsn1 437.9, O-O in OO 209.5; formed C-O in CC(C)(C)O 402.1, C-O in Oc1ncsn1 492.2; ΔH 647.4 - 894.3 = -246.9 kJ/mol

CC(C)(C)n1cnnn1 + Cl → CC(C)(C)n1nnnc1Cl + [H][H]; broken C-H in CC(C)(C)n1cnnn1 502.2, Cl-H in Cl 431.1; formed C-Cl in CC(C)(C)n1nnnc1Cl 409.7, H-H in [H][H] 435.4; ΔH 933.3 - 845.1 = 88.2 kJ/mol

CC(C)C1(C)CS1 + Cl → CC(C)C1(C)SC1Cl + [H][H]; broken C-H in CC(C)C1(C)CS1 422.8, Cl-H in Cl 431.1; formed C-Cl in CC(C)C1(C)SC1Cl 349.2, H-H in [H][H] 435.4; ΔH 853.9 - 784.6 = 69.3 kJ/mol